**Geometry and vibrations of CN(C)[C@@H]1C[C@@H](NN)[C@@H]1P(C)C, C8H20N3P, calculated (gas phase, Å, at the energy minimum)**

Harmonic vibrations (cm^-1): 62, 80, 89, 119, 130, 173, 179, 192, 212, 230, 234, 253, 256, 268, 301, 303, 346, 372, 421, 454, 499, 539, 670, 695, 719, 735, 798, 828, 867, 882, 904, 916, 944, 966, 978, 991, 1012, 1027, 1069, 1085, 1121, 1125, 1135, 1171, 1184, 1222, 1233, 1260, 1267, 1282, 1300, 1311, 1316, 1321, 1330, 1355, 1382, 1440, 1466, 1468, 1470, 1477, 1478, 1489, 1494, 1498, 1506, 1508, 1516, 1668, 2894, 2934, 2939, 3028, 3029, 3030, 3068, 3081, 3082, 3100, 3111, 3116, 3119, 3129, 3131, 3133, 3138, 3443, 3458, 3584
Zero-point energy: 178.9 kcal/mol
Entropy at 298.15 K (vibrations below 60 cm^-1 counted as 60): 503.5 J/(mol K)
Rotational constants (GHz): 0.955, 0.660, 0.485

32
C8H20N3P
H -1.668 -0.511 -2.180
C 0.352 0.336 1.472
H 1.745 1.139 -0.009
H 0.817 2.424 0.801
H 1.267 2.429 -1.910
H 2.083 -0.909 -1.336
H 2.322 -2.586 -0.838
H -1.860 -0.356 3.025
H 0.577 1.997 -3.477
C 1.878 -1.632 -0.550
H 1.133 -0.295 1.889
P 0.062 -1.883 -0.424
C -0.535 -0.323 0.370
H 0.524 -2.504 1.928
H -1.087 0.295 -3.637
H 0.475 -3.908 0.838
H 2.340 -1.306 0.383
N -0.112 0.852 -1.877
H -0.393 2.917 -2.310
H -1.558 -0.545 0.691
H -1.253 1.646 -0.299
C 0.013 -2.949 1.073
H -1.075 0.276 4.316
H -1.054 1.576 2.242
C -0.385 0.982 -0.463
C 0.356 2.117 -2.418
N -0.348 0.935 2.592
H -1.024 -3.137 1.350
N -0.948 -0.092 3.385
C -1.315 0.436 -2.581
H -2.117 1.185 -2.494
C 0.789 1.395 0.445